**Electron affinities of radicals, calculated (isolated molecules, 298.15 K, ±0.6 kcal/mol)**

radical                         anion                            electron affinity (kcal/mol)
COCOC(=O)c1cccc([O])c1          COCOC(=O)c1cccc([O-])c1          60.8
[CH2]C(=O)Oc1cccc(C(=O)OCOC)c1  [CH2-]C(=O)Oc1cccc(C(=O)OCOC)c1  56.1